**Computed conformers (gas phase, atoms numbered as in the SMILES, hydrogens last, ±0.004 eV)**

**CN(CS(C)(=O)=O)C(=O)CF**

conformer: shape | energy above the lowest (eV)
1: C1-N2-C3-S4 85°; N2-C3-S4-C5 69°; C1-N2-C8-O9 -174°; N2-C8-C10-F11 48° | 0.000
2: C1-N2-C3-S4 82°; N2-C3-S4-C5 65°; C1-N2-C8-O9 179°; N2-C8-C10-F11 -54° | 0.023
3: C1-N2-C3-S4 77°; N2-C3-S4-C5 63°; C1-N2-C8-O9 -3°; N2-C8-C10-F11 39° | 0.105
4: C1-N2-C3-S4 78°; N2-C3-S4-C5 176°; C1-N2-C8-O9 1°; N2-C8-C10-F11 -44° | 0.114

**CC(=O)OCOS(=O)(=O)O**

1: C1-C2-O4-C5 175°; C2-O4-C5-O6 80°; O4-C5-O6-S7 -120°; C5-O6-S7-O8 -156°; O6-S7-O10-H16 -61°; hydrogen bond O10-H···O3 1.76 Å | 0.000
2: C1-C2-O4-C5 -177°; C2-O4-C5-O6 69°; O4-C5-O6-S7 -140°; C5-O6-S7-O8 171°; O6-S7-O10-H16 29°; hydrogen bond O10-H···O3 1.74 Å | 0.071
3: C1-C2-O4-C5 177°; C2-O4-C5-O6 -76°; O4-C5-O6-S7 -66°; C5-O6-S7-O8 -161°; O6-S7-O10-H16 86° | 0.158
4: C1-C2-O4-C5 -173°; C2-O4-C5-O6 76°; O4-C5-O6-S7 63°; C5-O6-S7-O8 -94°; O6-S7-O10-H16 92° | 0.192
5: C1-C2-O4-C5 177°; C2-O4-C5-O6 -80°; O4-C5-O6-S7 -91°; C5-O6-S7-O8 33°; O6-S7-O10-H16 -81° | 0.198

**Cc1noc(/C=C(/n2cnnn2)[Si](C)(C)C)n1**

1: O4-C5-C6-C7 164°; C6-C7-N8-C9 47°; C6-C7-Si13-C14 78° | 0.000
2: O4-C5-C6-C7 34°; C6-C7-N8-C9 -41°; C6-C7-Si13-C14 34° | 0.013
3: O4-C5-C6-C7 173°; C6-C7-N8-C9 -133°; C6-C7-Si13-C14 -53° | 0.028
4: O4-C5-C6-C7 31°; C6-C7-N8-C9 140°; C6-C7-Si13-C14 152° | 0.057

**Cc1noc(/C=C(\n2cnnn2)[Si](C)(C)C)n1**

1: O4-C5-C6-C7 179°; C6-C7-N8-C9 2°; C6-C7-Si13-C14 117° | 0.000
2: O4-C5-C6-C7 170°; C6-C7-N8-C9 12°; C6-C7-Si13-C14 -6° | 0.003
3: O4-C5-C6-C7 -4°; C6-C7-N8-C9 -45°; C6-C7-Si13-C14 133° | 0.074

**C=Cc1ccncc1C(C)C**

1: C1-C2-C3-C4 36°; C7-C8-C9-C10 67° | 0.000
2: C1-C2-C3-C4 33°; C7-C8-C9-C10 108° | 0.038

**CO[C@@H]1NCC[C@@H]1OC(F)(F)F**

1: C1-O2-C3-N4 -74°; C6-C7-O8-C9 161°; C7-O8-C9-F10 58° | 0.000
2: C1-O2-C3-N4 -68°; C6-C7-O8-C9 160°; C7-O8-C9-F10 175° | 0.013
3: C1-O2-C3-N4 -67°; C6-C7-O8-C9 92°; C7-O8-C9-F10 63° | 0.044
4: C1-O2-C3-N4 53°; C6-C7-O8-C9 150°; C7-O8-C9-F10 52° | 0.077